Electron affinities of radicals (computed, isolated molecules, 298.15 K, from a machine-learned potential, ±2 kJ/mol)

radical,anion,electron affinity (kJ/mol)
[C]#CN1CCOC(C=C)C1,[C-]#CN1CCOC(C=C)C1,210
CC(C)(C)CC([NH])(C#N)CCO,CC(C)(C)CC([NH-])(C#N)CCO,220
CC(C)(C)CC(N)(C#N)CC[O],CC(C)(C)CC(N)(C#N)CC[O-],263